Computed bond dissociation enthalpies (gas phase, 298.15 K, some bonds left out, ±2 kJ/mol)

CC(=O)NCON=O

bond: radicals formed; bond dissociation enthalpy (kJ/mol)
- C-C: [CH3] + O=[C]NCON=O; 373
- C-N: C[C]=O + [NH]CON=O; 402
- C-N: CC([NH])=O + [CH2]ON=O; 399
- C-O: [CH2]NC(C)=O + [O]N=O; 231
- N-O: CC(=O)NC[O] + [N]=O; 170
- C-H: [CH2]C(=O)NCON=O + [H]; 412
- N-H: CC(=O)[N]CON=O + [H]; 456

CCC(C)(C)N

- C-C: [CH3] + [CH2]C(C)(C)N; 371
- C-C: [CH2]C + C[C](C)N; 337
- C-C: CC[C](C)N + [CH3]; 343
- C-N: CC[C](C)C + [NH2]; 358
- C-H: [CH2]CC(C)(C)N + [H]; 421
- C-H: C[CH]C(C)(C)N + [H]; 414
- C-H: [CH2]C(C)(N)CC + [H]; 424
- N-H: CCC(C)(C)[NH] + [H]; 420

CSC(N)C(=O)OCOC(C)=O

- C-S: [CH3] + CC(=O)OCOC(=O)C(N)[S]; 319
- C-S: C[S] + CC(=O)OCOC(=O)[CH]N; 228
- C-N: CS[CH]C(=O)OCOC(C)=O + [NH2]; 310
- C-C: CS[CH]N + CC(=O)OCO[C]=O; 352
- C-O: CSC(N)[C]=O + CC(=O)OC[O]; 408
- C-O: [CH2]OC(=O)C(N)SC + CC([O])=O; 378
- C-O: CSC(N)C(=O)OC[O] + C[C]=O; 406
- C-C: CSC(N)C(=O)OCO[C]=O + [CH3]; 401
- C-H: [CH2]SC(N)C(=O)OCOC(C)=O + [H]; 396
- C-H: CS[C](N)C(=O)OCOC(C)=O + [H]; 340
- N-H: CSC([NH])C(=O)OCOC(C)=O + [H]; 426
- C-H: CSC(N)C(=O)O[CH]OC(C)=O + [H]; 429
- C-H: [CH2]C(=O)OCOC(=O)C(N)SC + [H]; 412

NCNC(CO)C(=O)O

- C-N: [NH2] + [CH2]NC(CO)C(=O)O; 347
- C-N: [CH2]N + [NH]C(CO)C(=O)O; 337
- C-N: [NH]CN + O=C(O)[CH]CO; 330
- C-C: NCN[CH]C(=O)O + [CH2]O; 285
- C-O: [CH2]C(NCN)C(=O)O + [OH]; 405
- C-C: NCN[CH]CO + O=[C]O; 358
- C-O: NCNC([C]=O)CO + [OH]; 454
- N-H: [NH]CNC(CO)C(=O)O + [H]; 430
- C-H: N[CH]NC(CO)C(=O)O + [H]; 386
- N-H: NC[N]C(CO)C(=O)O + [H]; 411
- C-H: NCN[C](CO)C(=O)O + [H]; 348
- C-H: NCNC([CH]O)C(=O)O + [H]; 402
- O-H: NCNC(C[O])C(=O)O + [H]; 444

C=CCNC(=O)CNC(C)=O

- C-C: [CH]=C + [CH2]NC(=O)CNC(C)=O; 389
- C-N: [CH2]C=C + CC(=O)NCC([NH])=O; 347
- C-N: C=CC[NH] + CC(=O)NC[C]=O; 419
- C-C: C=CCN[C]=O + [CH2]NC(C)=O; 349
- C-N: [CH2]C(=O)NCC=C + CC([NH])=O; 394
- C-N: C=CCNC(=O)C[NH] + C[C]=O; 402
- C-C: C=CCNC(=O)CN[C]=O + [CH3]; 376
- C-H: [CH]=CCNC(=O)CNC(C)=O + [H]; 465
- C-H: C=[C]CNC(=O)CNC(C)=O + [H]; 455
- C-H: C=C[CH]NC(=O)CNC(C)=O + [H]; 328
- N-H: C=CC[N]C(=O)CNC(C)=O + [H]; 456
- C-H: C=CCNC(=O)[CH]NC(C)=O + [H]; 357
- N-H: C=CCNC(=O)C[N]C(C)=O + [H]; 454
- C-H: [CH2]C(=O)NCC(=O)NCC=C + [H]; 412

CC(C)c1ccc2ccc(C(=O)O)nc2c1

- C-C: [CH3] + C[CH]c1ccc2ccc(C(=O)O)nc2c1; 317
- C-C: C[CH]C + O=C(O)c1ccc2cc[c]cc2n1; 427
- C-C: CC(C)c1ccc2cc[c]nc2c1 + O=[C]O; 427
- C-O: CC(C)c1ccc2ccc([C]=O)nc2c1 + [OH]; 473
- C-H: [CH2]C(C)c1ccc2ccc(C(=O)O)nc2c1 + [H]; 426
- C-H: C[C](C)c1ccc2ccc(C(=O)O)nc2c1 + [H]; 359
- C-H: CC(C)c1[c]cc2ccc(C(=O)O)nc2c1 + [H]; 470
- C-H: CC(C)c1c[c]c2ccc(C(=O)O)nc2c1 + [H]; 473
- C-H: CC(C)c1ccc2[c]cc(C(=O)O)nc2c1 + [H]; 473
- C-H: CC(C)c1ccc2c[c]c(C(=O)O)nc2c1 + [H]; 485
- O-H: CC(C)c1ccc2ccc(C([O])=O)nc2c1 + [H]; 472
- C-H: CC(C)c1[c]c2nc(C(=O)O)ccc2cc1 + [H]; 479

CCc1cc(CO)no1

- C-C: [CH3] + [CH2]c1cc(CO)no1; 326
- C-C: [CH2]C + OCc1c[c]on1; 465
- C-C: CCc1c[c]no1 + [CH2]O; 436
- C-O: [CH2]c1cc(CC)on1 + [OH]; 351
- C-H: [CH2]Cc1cc(CO)no1 + [H]; 428
- C-H: C[CH]c1cc(CO)no1 + [H]; 364
- C-H: CCc1[c]c(CO)no1 + [H]; 508
- C-H: CCc1cc([CH]O)no1 + [H]; 348
- O-H: CCc1cc(C[O])no1 + [H]; 444

C=CC(S)OC=CC(F)F

- C-C: [CH]=C + FC(F)C=CO[CH]S; 399
- C-S: C=C[CH]OC=CC(F)F + [SH]; 241
- C-O: C=C[CH]S + [O]C=CC(F)F; 204
- C-O: C=CC([O])S + [CH]=CC(F)F; 409
- C-C: [CH]=COC(S)C=C + F[CH]F; 441
- C-F: C=CC(S)OC=C[CH]F + [F]; 440
- C-H: [CH]=CC(S)OC=CC(F)F + [H]; 468
- C-H: C=[C]C(S)OC=CC(F)F + [H]; 456
- C-H: C=C[C](S)OC=CC(F)F + [H]; 345
- S-H: C=CC([S])OC=CC(F)F + [H]; 361
- C-H: C=CC(S)O[C]=CC(F)F + [H]; 456
- C-H: C=CC(S)OC=[C]C(F)F + [H]; 473
- C-H: C=CC(S)OC=C[C](F)F + [H]; 383